**Reaction energies, calculated (gas phase, 298.15 K, machine-learned potential, ±0.6 kcal/mol)**

{"reaction": "COCC(C)CS + chlorine (ClCl) = CC(CS)COCCl + hydrogen chloride (Cl)", "type": "chlorination of a saturated carbon", "reaction_enthalpy_kcal_per_mol": -33.0, "delta_g_kcal_per_mol": -31.9}
{"reaction": "COCC(C)CS + chlorine (ClCl) = COCC(C)(Cl)CS + hydrogen chloride (Cl)", "type": "chlorination of a saturated carbon", "reaction_enthalpy_kcal_per_mol": -33.1, "delta_g_kcal_per_mol": -32.1}